A distorted molecule, calculated forces (kJ/mol/nm, ±9) and positions (nm). Atoms in the order of the SMILES, hydrogens last

CC(=O)C[C@H]1NC(=O)[C@@H]1CCO

Energy above the relaxed shape: 825.9 kJ/mol

atom Fx Fy Fz x y z
C1 7675 -6588 308 -0.3110 -0.1808 -0.1332
C2 -4618 6736 -2130 -0.2072 -0.1012 -0.0619
O3 826 -4888 -414 -0.2258 0.0287 -0.0490
C4 7610 -167 895 -0.0998 -0.1646 -0.0098
C5 2510 -1954 -1689 -0.0131 -0.0685 0.0843
N6 -4450 20275 -18770 0.1256 -0.1347 0.1489
C7 2933 -815 454 0.1953 -0.0344 0.0805
O8 -2475 -454 187 0.3183 -0.0138 0.0757
C9 598 215 2211 0.0783 0.0354 0.0116
C10 -9148 -11243 9147 0.0658 0.1976 0.0370
C11 11774 5165 -3761 0.1412 0.2658 -0.0350
O12 -660 -3351 -1612 0.2889 0.2638 0.0401
H13 -977 -133 318 -0.3396 -0.2619 -0.0695
H14 -995 1885 2537 -0.2603 -0.2468 -0.2304
H15 -6264 5027 -3224 -0.3693 -0.1208 -0.1723
H16 -931 1860 896 -0.0361 -0.2310 -0.0845
H17 -1584 -2869 2397 -0.1248 -0.2401 0.0508
H18 -1256 769 1303 -0.0683 -0.0328 0.1642
H19 2030 -17308 15854 0.1292 -0.1917 0.2005
H20 62 -182 -1097 0.0793 0.0190 -0.0930
H21 -916 881 -179 -0.0381 0.1968 0.0096
H22 417 704 -2570 0.0641 0.2021 0.1567
H23 -394 -318 -1189 0.1694 0.2391 -0.1329
H24 -792 3460 -295 0.1356 0.3650 -0.0197
H25 -977 3296 423 0.3204 0.1605 0.0314